Vibrations, computed (isolated molecules, harmonic)

**O=[N+]([O-])[C@H]1C[C@@H]2CCCCCC[C@@H]2CN1, C11H20N2O2**

Harmonic vibrations (cm^-1): 49, 65, 106, 138, 140, 198, 211, 230, 267, 305, 324, 335, 344, 368, 418, 431, 498, 534, 554, 594, 624, 717, 742, 767, 787, 812, 818, 839, 865, 884, 911, 932, 948, 966, 980, 1013, 1032, 1047, 1059, 1076, 1104, 1118, 1133, 1149, 1158, 1164, 1181, 1198, 1232, 1255, 1262, 1292, 1297, 1311, 1318, 1329, 1335, 1353, 1362, 1366, 1376, 1380, 1397, 1400, 1404, 1409, 1416, 1419, 1425, 1482, 1484, 1489, 1493, 1496, 1499, 1502, 1510, 1531, 1616, 2986, 3016, 3019, 3025, 3026, 3035, 3036, 3040, 3042, 3050, 3057, 3058, 3064, 3077, 3088, 3090, 3093, 3111, 3113, 3508
Zero-point energy: 8.562 eV
Entropy at 298.15 K (vibrations below 60 cm^-1 counted as 60): 477.0 J/(mol K)
Rotational constants (GHz): 1.327, 0.341, 0.297

**C[C@]1(NOCCC[C@H]2CCOCN2)S[C@]1(Br)S(C)(=O)=O, C11H21BrN2O4S2**

Harmonic vibrations (cm^-1): 13, 14, 27, 39, 52, 58, 66, 109, 134, 142, 162, 169, 179, 187, 221, 228, 234, 247, 261, 269, 284, 300, 327, 335, 351, 380, 391, 421, 458, 470, 495, 512, 538, 564, 572, 639, 647, 723, 743, 776, 787, 810, 835, 854, 884, 900, 918, 931, 948, 961, 976, 984, 1031, 1042, 1046, 1056, 1073, 1083, 1100, 1115, 1127, 1146, 1184, 1187, 1191, 1218, 1243, 1261, 1278, 1289, 1297, 1302, 1317, 1350, 1356, 1357, 1374, 1386, 1392, 1398, 1412, 1413, 1422, 1426, 1456, 1463, 1479, 1485, 1486, 1491, 1499, 1502, 1509, 1529, 1530, 1537, 2989, 3014, 3022, 3027, 3036, 3047, 3048, 3056, 3066, 3080, 3088, 3092, 3100, 3102, 3117, 3137, 3165, 3196, 3201, 3496, 3509
Zero-point energy: 9.110 eV
Entropy at 298.15 K (vibrations below 60 cm^-1 counted as 60): 661.9 J/(mol K)
Rotational constants (GHz): 0.532, 0.090, 0.084

**C[C@]1(NOCCC[C@H]2CCOCN2)S[C@@]1(Br)S(C)(=O)=O, C11H21BrN2O4S2**

Harmonic vibrations (cm^-1): 19, 35, 51, 58, 74, 87, 102, 130, 145, 155, 167, 179, 194, 202, 218, 228, 247, 264, 268, 276, 289, 322, 338, 346, 357, 378, 411, 437, 467, 484, 497, 508, 522, 541, 565, 639, 677, 742, 775, 804, 814, 823, 859, 862, 881, 904, 924, 932, 971, 978, 987, 992, 1029, 1032, 1051, 1067, 1074, 1082, 1096, 1116, 1122, 1146, 1180, 1187, 1195, 1242, 1243, 1267, 1277, 1288, 1305, 1326, 1333, 1343, 1351, 1377, 1379, 1384, 1388, 1405, 1412, 1415, 1421, 1425, 1457, 1467, 1477, 1480, 1480, 1487, 1489, 1503, 1506, 1511, 1517, 1520, 2979, 3004, 3020, 3031, 3034, 3038, 3055, 3057, 3062, 3072, 3079, 3085, 3088, 3108, 3143, 3145, 3161, 3180, 3184, 3385, 3495
Zero-point energy: 9.136 eV
Entropy at 298.15 K (vibrations below 60 cm^-1 counted as 60): 642.9 J/(mol K)
Rotational constants (GHz): 0.436, 0.141, 0.124

**C[C@]1(NOCCC[C@@H]2CCOCN2)S[C@@]1(Br)S(C)(=O)=O, C11H21BrN2O4S2**

Harmonic vibrations (cm^-1): 12, 18, 22, 40, 56, 71, 84, 127, 137, 139, 161, 171, 191, 194, 216, 226, 240, 258, 268, 276, 282, 300, 339, 350, 360, 374, 380, 444, 473, 482, 495, 505, 518, 530, 575, 636, 651, 750, 766, 783, 789, 798, 848, 853, 857, 909, 925, 936, 977, 979, 985, 989, 1015, 1024, 1051, 1069, 1071, 1082, 1111, 1115, 1125, 1142, 1180, 1185, 1198, 1223, 1249, 1268, 1284, 1298, 1310, 1319, 1336, 1344, 1349, 1356, 1370, 1375, 1384, 1398, 1410, 1410, 1420, 1425, 1455, 1464, 1475, 1477, 1482, 1492, 1501, 1502, 1504, 1505, 1515, 1538, 2978, 2996, 3005, 3012, 3024, 3028, 3038, 3055, 3065, 3067, 3081, 3085, 3111, 3132, 3143, 3145, 3169, 3178, 3189, 3491, 3495
Zero-point energy: 9.115 eV
Entropy at 298.15 K (vibrations below 60 cm^-1 counted as 60): 656.1 J/(mol K)
Rotational constants (GHz): 0.554, 0.077, 0.074

**c1ccc(Cc2ccc(C3CC3)o2)cc1, C14H14O**

Harmonic vibrations (cm^-1): 21, 22, 59, 64, 120, 133, 219, 225, 305, 333, 402, 410, 424, 483, 580, 619, 630, 650, 686, 697, 711, 784, 793, 794, 827, 837, 843, 858, 903, 920, 930, 949, 977, 986, 990, 1005, 1020, 1028, 1050, 1056, 1074, 1082, 1100, 1127, 1172, 1196, 1198, 1206, 1209, 1211, 1226, 1238, 1276, 1333, 1343, 1362, 1388, 1411, 1469, 1488, 1492, 1508, 1535, 1626, 1634, 1656, 1663, 3032, 3070, 3150, 3154, 3173, 3174, 3187, 3190, 3196, 3208, 3239, 3253, 3255, 3267
Zero-point energy: 6.578 eV
Entropy at 298.15 K (vibrations below 60 cm^-1 counted as 60): 475.2 J/(mol K)
Rotational constants (GHz): 2.098, 0.253, 0.250

**Brc1cccc(/N=C/[C@H]2CCCO2)c1, C11H12BrNO**

Harmonic vibrations (cm^-1): 20, 31, 64, 79, 131, 162, 179, 227, 267, 297, 319, 353, 447, 471, 524, 570, 594, 649, 689, 701, 730, 796, 853, 880, 891, 894, 903, 921, 946, 957, 992, 993, 1012, 1020, 1088, 1104, 1111, 1116, 1127, 1178, 1198, 1220, 1239, 1271, 1287, 1310, 1329, 1330, 1347, 1371, 1384, 1394, 1448, 1489, 1501, 1508, 1534, 1613, 1637, 1710, 3018, 3029, 3048, 3063, 3072, 3110, 3128, 3145, 3191, 3202, 3208, 3218
Zero-point energy: 5.694 eV
Entropy at 298.15 K (vibrations below 60 cm^-1 counted as 60): 481.7 J/(mol K)
Rotational constants (GHz): 0.931, 0.214, 0.183